Calculated acidities of CC(C#N)Oc1ccccc1 (isolated molecules, 298.15 K, ±2 kJ/mol)

ion formed: atom, deprotonation enthalpy (kJ/mol)
- C[C-](C#N)Oc1ccccc1: C, 1534